Computed geometry (gas phase, Å, at the energy minimum)

O=C[C@@H](/C=C\CC(=O)O)c1ccc(F)cc1, C12H11FO3

Rotational constants (GHz): 0.698, 0.337, 0.251

27
O=C[C@@H](/C=C\CC(=O)O)c1ccc(F)cc1
O -0.98 -2.25 -2.50
C -1.05 -2.01 -1.32
C -0.22 -0.98 -0.59
C 0.81 -0.35 -1.48
C 2.13 -0.41 -1.32
C 2.83 -1.15 -0.20
C 2.86 -0.30 1.04
O 2.11 -0.41 1.98
O 3.82 0.64 0.98
C -1.15 0.06 -0.00
C -1.07 0.42 1.34
C -1.93 1.38 1.88
C -2.86 1.97 1.04
F -3.69 2.89 1.55
C -2.97 1.64 -0.30
C -2.11 0.68 -0.81
H -1.79 -2.53 -0.68
H 0.26 -1.49 0.25
H 0.42 0.20 -2.33
H 2.77 0.13 -2.01
H 2.32 -2.08 0.04
H 3.85 -1.38 -0.50
H 3.73 1.17 1.79
H -0.32 -0.05 1.97
H -1.88 1.66 2.92
H -3.71 2.13 -0.91
H -2.18 0.41 -1.86

O=C[C@@H](/C=C\CC(=O)O)c1ccncc1, C11H11NO3

Rotational constants (GHz): 0.788, 0.438, 0.316

26
O=C[C@@H](/C=C\CC(=O)O)c1ccncc1
O 0.40 0.77 3.32
C 0.52 1.23 2.21
C 0.36 0.43 0.93
C 0.15 -1.03 1.20
C 0.95 -2.02 0.79
C 2.24 -1.83 0.03
C 1.95 -1.68 -1.44
O 1.88 -0.63 -2.03
O 1.72 -2.86 -2.04
C -0.81 1.01 0.15
C -0.70 1.31 -1.20
C -1.81 1.82 -1.86
N -2.99 2.05 -1.28
C -3.08 1.76 0.02
C -2.04 1.24 0.78
H 0.73 2.30 2.06
H 1.26 0.60 0.33
H -0.75 -1.28 1.75
H 0.66 -3.04 1.01
H 2.77 -0.94 0.35
H 2.88 -2.70 0.18
H 1.49 -2.67 -2.95
H 0.22 1.13 -1.73
H -1.76 2.06 -2.92
H -4.04 1.95 0.49
H -2.18 1.03 1.83

O=C[C@@H](/C=C\CCO)B(O)O, C6H11BO4

Rotational constants (GHz): 1.496, 0.679, 0.633

22
O=C[C@@H](/C=C\CCO)B(O)O
O -0.17 -0.51 -2.11
C -0.37 -1.47 -1.41
C 0.23 -1.70 -0.05
C 1.40 -0.82 0.31
C 1.36 0.51 0.47
C 0.18 1.41 0.26
C 0.46 2.40 -0.86
O -0.64 3.27 -1.09
B -0.94 -1.72 1.04
O -0.82 -1.10 2.24
O -2.06 -2.42 0.75
H -1.07 -2.26 -1.73
H 0.56 -2.75 -0.07
H 2.34 -1.32 0.47
H 2.29 1.00 0.74
H -0.03 1.97 1.17
H -0.71 0.83 0.01
H 0.73 1.86 -1.77
H 1.29 3.05 -0.58
H -1.32 2.76 -1.55
H 0.00 -0.61 2.31
H -2.70 -2.39 1.46